Conformers of COC(=O)[C@@H]1CC[C@@H](NC(C)=O)C[C@@H]1/C(C)=C\n1cnc(C)c1, calculated (isolated molecules, atoms numbered as in the SMILES, hydrogens last, machine-learned potential, ±0.1 kcal/mol):

conformer	shape	relative energy (kcal/mol)
1	C1-O2-C3-O4 -1°; O2-C3-C5-C6 -101°; C7-C8-N9-C10 -74°; C8-N9-C10-C11 -175°; C13-C14-C15-C16 -79°; C3 on C5 axial; N9 on C8 axial; C15 on C14 equatorial	0.00
2	C1-O2-C3-O4 1°; O2-C3-C5-C6 -15°; C7-C8-N9-C10 -82°; C8-N9-C10-C11 -179°; C13-C14-C15-C16 -90°; C3 on C5 equatorial; N9 on C8 equatorial; C15 on C14 axial	4.55
3	C1-O2-C3-O4 0°; O2-C3-C5-C6 -7°; C7-C8-N9-C10 -80°; C8-N9-C10-C11 -180°; C13-C14-C15-C16 -87°; C3 on C5 equatorial; N9 on C8 equatorial; C15 on C14 axial	4.57
4	C1-O2-C3-O4 1°; O2-C3-C5-C6 -7°; C7-C8-N9-C10 -83°; C8-N9-C10-C11 177°; C13-C14-C15-C16 -83°; C3 on C5 equatorial; N9 on C8 equatorial; C15 on C14 axial	6.12
5	C1-O2-C3-O4 3°; O2-C3-C5-C6 -163°; C7-C8-N9-C10 -76°; C8-N9-C10-C11 -175°; C13-C14-C15-C16 -62°	7.26